Electron affinities of radicals (computed, isolated molecules, 298.15 K, from a machine-learned potential, ±3 kJ/mol)

radical: anion | electron affinity (kJ/mol)
[CH2]S(=O)(=O)COc1cccc(S(C)(=O)=O)c1: [CH2-]S(=O)(=O)COc1cccc(S(C)(=O)=O)c1 | 282
CS(=O)(=O)[CH]Oc1cccc(S(C)(=O)=O)c1: CS(=O)(=O)[CH-]Oc1cccc(S(C)(=O)=O)c1 | 255
[CH2]S(=O)(=O)c1cccc(OCS(C)(=O)=O)c1: [CH2-]S(=O)(=O)c1cccc(OCS(C)(=O)=O)c1 | 249
[CH2]S(=O)(=O)COc1cccc([N+](=O)[O-])c1: [CH2-]S(=O)(=O)COc1cccc([N+](=O)[O-])c1 | 277
CS(=O)(=O)[CH]Oc1cccc([N+](=O)[O-])c1: CS(=O)(=O)[CH-]Oc1cccc([N+](=O)[O-])c1 | 254
[CH2]S(=O)(=O)c1cccc(OCBr)c1: [CH2-]S(=O)(=O)c1cccc(OCBr)c1 | 239